**Deprotonation enthalpies, calculated (gas phase, 298.15 K, machine-learned potential, ±0.6 kcal/mol)**

COc1ccc(C(Br)CCC(C)=O)cc1:

{"ion_formed": "COc1ccc(C(Br)C[CH-]C(C)=O)cc1", "atom": "C", "deprotonation_enthalpy_kcal_per_mol": 355.8}
{"ion_formed": "[CH2-]C(=O)CCC(Br)c1ccc(OC)cc1", "atom": "C", "deprotonation_enthalpy_kcal_per_mol": 358.4}

COc1ccc(C(Br)CCC=O)cc1:

{"ion_formed": "COc1ccc(C(Br)C[CH-]C=O)cc1", "atom": "C", "deprotonation_enthalpy_kcal_per_mol": 353.1}